A distorted molecule, calculated positions (Å), displacements from the relaxed shape (Å), forces (eV/Å, ±0.009) and work on the way back, half of force times distance (eV). Atoms in the order of the SMILES, hydrogens last

COC[C@H](Cl)Cc1ccc(C#N)cc1

26
positions, displacements, forces, work
C -2.735 -0.053 -2.086 -0.032 -0.001 0.007 1.877 -0.319 0.032 0.030
O -1.796 0.892 -1.594 0.001 -0.020 0.007 -0.314 0.498 0.259 0.004
C -0.484 0.623 -1.987 -0.007 0.001 0.012 0.128 -0.448 -1.837 0.012
C 0.453 1.674 -1.442 0.036 -0.036 0.000 -1.916 1.661 -0.251 0.064
Cl 2.067 1.296 -1.952 -0.021 -0.050 0.028 0.906 -0.209 -0.263 0.008
C 0.334 1.825 0.079 -0.014 -0.032 0.002 1.668 0.797 -0.656 0.025
C 0.607 0.599 0.834 0.010 0.016 -0.001 -0.491 -1.734 0.701 0.017
C -0.485 -0.269 1.163 -0.016 -0.017 -0.012 2.706 0.594 0.060 0.027
C -0.265 -1.440 1.825 -0.011 0.002 -0.028 1.499 -0.502 0.630 0.018
C 1.057 -1.827 2.214 0.012 -0.014 0.011 -0.796 1.291 -0.955 0.019
C 1.270 -3.035 2.909 -0.005 0.007 0.005 -0.427 2.417 -1.395 -0.006
N 1.445 -4.017 3.438 -0.013 0.019 -0.030 0.550 -3.152 1.768 0.060
C 2.122 -0.997 1.871 0.002 -0.013 -0.003 -0.176 0.349 0.078 0.003
C 1.892 0.208 1.198 0.002 0.004 0.002 -0.402 -0.236 -0.004 0.001
H -2.707 -0.058 -3.161 -0.012 0.018 0.025 -0.065 -0.077 -0.634 0.008
H -3.685 0.244 -1.756 0.009 0.014 -0.008 -1.188 0.295 0.533 0.005
H -2.460 -1.050 -1.722 -0.003 -0.001 -0.005 -0.264 0.014 -0.014 0.000
H -0.386 0.580 -3.121 0.009 -0.022 -0.030 -0.180 0.224 1.115 0.020
H -0.176 -0.358 -1.650 -0.017 -0.004 -0.034 0.172 -0.452 0.333 0.006
H 0.169 2.673 -1.920 0.007 0.010 -0.018 0.456 -1.280 0.683 0.011
H -0.615 2.190 0.329 0.038 -0.036 0.026 -1.555 0.440 0.044 0.037
H 1.030 2.620 0.354 -0.033 -0.002 -0.022 0.133 -0.091 0.108 0.003
H -1.444 0.008 0.901 0.030 -0.030 0.002 -1.849 0.567 -0.555 0.037
H -1.072 -2.070 2.094 0.011 0.014 -0.024 -0.635 -0.513 0.170 0.009
H 3.136 -1.228 2.156 0.013 0.046 0.004 0.036 -0.265 0.060 0.006
H 2.730 0.834 0.946 0.007 -0.009 0.005 0.128 0.134 -0.010 0.000

Sum of the work: 0.423 eV. Energy above the relaxed shape: 0.424 eV